**Geometry and vibrations of COc1ccc([C@H]2C(=O)NC(=O)[C@@H]2B(O)O)cc1, C11H12BNO5, calculated (isolated molecules, Å, at the energy minimum)**

30
COc1ccc([C@H]2C(=O)NC(=O)[C@@H]2B(O)O)cc1
O -1.333 3.293 -0.435
O 0.224 -2.947 -3.038
H -1.805 1.117 1.008
C -0.515 -0.276 0.061
H 0.777 -1.509 1.253
C 0.030 -2.110 -1.985
H 1.094 -4.602 -3.762
C -1.089 -0.126 -1.204
C 0.676 2.133 2.500
H 1.268 -3.102 -0.524
N 0.161 1.103 3.250
B -0.329 3.339 0.481
H 0.344 0.996 4.235
H 2.088 -3.731 -2.574
H -1.566 4.170 -0.750
H 1.082 1.700 0.497
C 0.332 -1.354 0.279
H -1.745 0.714 -1.393
H 0.861 4.397 1.561
C -0.667 0.235 2.543
C -0.777 0.766 1.118
O 1.384 3.020 2.929
O 0.214 4.520 0.852
C 1.077 -4.055 -2.826
C 0.611 -2.273 -0.732
H 0.695 -4.701 -2.034
C -0.823 -1.029 -2.218
H -1.267 -0.920 -3.196
C 0.193 1.964 1.082
O -1.197 -0.732 3.021

Frequencies (harmonic, cm-1): 18, 31, 45, 73, 96, 110, 142, 150, 170, 215, 253, 262, 292, 356, 364, 391, 420, 431, 472, 506, 534, 547, 575, 617, 630, 641, 646, 664, 665, 732, 741, 753, 800, 821, 843, 862, 891, 915, 947, 977, 981, 1032, 1034, 1082, 1089, 1118, 1132, 1165, 1183, 1191, 1203, 1212, 1216, 1226, 1285, 1289, 1325, 1341, 1360, 1364, 1379, 1390, 1454, 1457, 1480, 1507, 1517, 1557, 1630, 1666, 1777, 1834, 3022, 3025, 3056, 3091, 3159, 3178, 3184, 3208, 3221, 3622, 3708, 3847
Zero-point energy: 606.5 kJ/mol
Entropy at 298.15 K (vibrations below 60 cm^-1 counted as 60): 536.7 J/(mol K)
Rotational constants (GHz): 0.748, 0.233, 0.201